Geometry, computed (gas phase, Å, at the energy minimum):

25
C8H15NO
O -2.8407 -1.2647 0.7513
H 1.1013 1.5152 1.6965
H -2.2114 -3.1762 0.0608
H 2.0225 -0.6715 -1.1770
H 0.5489 -1.5771 0.8825
C -0.3838 -1.1467 0.5399
C -0.3642 0.1568 -0.1546
H 2.3685 -0.3007 0.5197
N -0.5193 -1.0916 -0.9197
H -1.5260 -1.2574 2.4078
C 0.9945 2.0129 0.7316
C 2.1370 0.1340 -0.4532
H 0.6091 0.9855 -2.5428
H -3.0209 -3.1543 1.7129
C 0.6957 1.7098 -1.7334
H -1.5046 -1.1962 -1.1456
H 0.1122 2.6533 0.7751
C -1.5737 -1.5210 1.3567
H 1.8664 2.6503 0.5804
H -1.2726 0.7424 -0.0414
H 2.9869 0.7490 -0.7497
C 0.8771 0.9915 -0.3971
H 1.5472 2.3594 -1.9397
C -2.4444 -2.6277 0.9649
H -0.2056 2.3250 -1.7258

Structure: CC(C)(C)[C@H]1N[C@@H]1[C@@H]1CO1

25
C11H14
H -0.8372 -0.0470 1.8646
H -2.6624 -1.3995 -1.2439
C 2.0291 1.0439 -1.7353
C 2.3967 -0.2184 0.3510
C -3.2631 0.6110 1.1643
H -3.7510 -0.0088 -1.3014
H 2.8503 1.8492 0.0158
H 1.1345 1.4889 0.0987
H 2.5360 -1.0762 2.4041
H -3.0003 0.8512 2.1857
H 1.3297 0.2733 2.2222
C -1.0465 -0.3167 0.8348
H -0.3069 -1.1952 -0.9176
C 1.9771 0.9484 -2.9360
C -2.7363 -0.3250 -1.0715
C 1.2790 -1.2143 0.5732
H 1.5790 -2.2456 0.4371
H 3.3510 -0.6402 0.0679
H -4.2576 0.8693 0.8290
H -2.0536 0.1622 -1.7688
C 2.0912 1.1215 -0.2753
C -0.0926 -0.9141 0.1076
C 1.9057 -0.5042 1.7409
H 1.9318 0.8730 -3.9937
C -2.3838 0.0134 0.3465

Structure: C#CC[C@H]1C[C@H]1/C=C/C(=C)C